A distorted molecule: calculated positions (Å) and forces (kcal/mol/Å, ±0.2); atoms in the order of the SMILES, hydrogens last

C[C@@H](O)/C=C\C(=O)c1ccc(N)cc1:

Energy above the relaxed shape: 12.4 kcal/mol

atom  x (Å)   y (Å)   z (Å)   Fx (kcal/mol/Å)  Fy (kcal/mol/Å)  Fz (kcal/mol/Å)
C1    2.044   3.718   1.987   -0.2             1.1              0.0
C2    1.460   2.872   0.879   5.2              1.2              2.2
O3    1.703   3.545   -0.345  0.1              -0.3             0.5
C4    2.083   1.496   0.854   71.8             -9.1             39.3
C5    1.574   0.421   0.236   6.0              -1.9             3.4
C6    0.320   0.451   -0.556  -0.2             2.3              -0.2
O7    -0.035  1.476   -1.131  -0.2             -0.3             -0.1
C8    -0.483  -0.785  -0.659  0.2              -1.0             0.5
C9    -0.261  -1.898  0.156   -0.7             -0.1             -0.7
C10   -1.057  -3.027  0.051   0.1              0.4              -0.1
C11   -2.098  -3.073  -0.881  0.0              -0.4             0.1
N12   -2.858  -4.220  -1.033  0.0              -0.1             0.3
C13   -2.323  -1.960  -1.701  0.3              0.8              0.0
C14   -1.532  -0.835  -1.584  -0.2             -0.1             -0.2
H15   1.895   3.241   2.955   0.1              -0.2             0.1
H16   3.113   3.856   1.824   -0.6             -0.4             -0.1
H17   1.568   4.696   1.999   0.0              -0.1             -0.1
H18   0.381   2.765   1.028   0.1              -1.3             0.0
H19   1.194   3.051   -1.001  -0.3             -0.3             -0.5
H20   3.220   1.363   1.475   -81.5            9.3              -44.7
H21   2.103   -0.521  0.291   -0.5             0.4              -0.2
H22   0.526   -1.883  0.895   0.5              0.0              0.5
H23   -0.875  -3.881  0.691   0.0              0.0              0.0
H24   -3.762  -4.091  -1.453  0.1              0.0              0.0
H25   -2.881  -4.837  -0.239  0.0              0.0              -0.2
H26   -3.124  -1.989  -2.428  0.1              0.0              0.0
H27   -1.708  0.030   -2.208  0.0              0.0              0.0

Bond to hydrogen, length, relaxed length, force on H away from its neighbour:
C1–H15 1.089 1.089 0.2
C1–H16 1.090 1.090 -0.6
C1–H17 1.088 1.088 -0.1
C2–H18 1.094 1.094 0.0
O3–H19 0.966 0.966 0.7
C4–H20 1.302 1.085 -93.4
C5–H21 1.082 1.082 -0.6
C9–H22 1.080 1.080 0.7
C10–H23 1.083 1.083 0.0
N12–H24 1.005 1.005 -0.1
N12–H25 1.006 1.006 -0.2
C13–H26 1.082 1.082 -0.1
C14–H27 1.081 1.081 0.0